# Computed bond dissociation enthalpies (isolated molecules, 298.15 K, machine-learned potential, ±0.4 kcal/mol)

## CSC1OC1C

bond,radicals formed,bond dissociation enthalpy (kcal/mol)
C-S,[CH3] (methyl radical) + CC1OC1[S],73.0
C-S,C[S] + CC1[CH]O1,78.6
C-H,[CH2]SC1OC1C + [H] (hydrogen atom),95.1
C-C,CSC1[CH]O1 + [CH3] (methyl radical),96.5
C-H,CS[C]1OC1C + [H] (hydrogen atom),98.5
C-H,[CH2]C1OC1SC + [H] (hydrogen atom),99.8
C-H,CSC1O[C]1C + [H] (hydrogen atom),101.7

## COCCOCC(=O)O

bond,radicals formed,bond dissociation enthalpy (kcal/mol)
C-O,COCC[O] + [CH2]C(=O)O,81.2
C-O,[CH3] (methyl radical) + [O]CCOCC(=O)O,85.7
C-C,[CH2]OC + [CH2]OCC(=O)O,86.3
C-O,C[O] (methoxy radical) + [CH2]COCC(=O)O,88.1
C-O,[CH2]COC + [O]CC(=O)O,88.9
C-C,[CH2]OCCOC + O=[C]O,89.4
C-H,COCCO[CH]C(=O)O + [H] (hydrogen atom),90.2
C-H,CO[CH]COCC(=O)O + [H] (hydrogen atom),95.0
C-H,COC[CH]OCC(=O)O + [H] (hydrogen atom),96.1
C-H,[CH2]OCCOCC(=O)O + [H] (hydrogen atom),98.4
C-O,COCCOC[C]=O + [OH] (hydroxyl radical),109.3
O-H,COCCOCC([O])=O + [H] (hydrogen atom),110.1